Bonds broken and formed, calculated (gas phase, 298.15 K, bond dissociation enthalpies in kJ/mol, ±2 kJ/mol)

C=Cc1ccc(S)[nH]1 + C -> C=CC + Sc1ccc[nH]1; broken C-C in C=Cc1ccc(S)[nH]1 521.8, C-H in C 438.0; formed C-C in C=CC 423.0, C-H in Sc1ccc[nH]1 499.7; ΔH 959.8 - 922.7 = 37.1 kJ/mol